Interaction energies (calculated, isolated molecules, molecules kept rigid in the shapes that they have in contact, zero with the same shapes far apart, ±0.004 eV)

C[N+](C)(C)C (tetramethylammonium) and O=CC=O (glyoxal), C···O:

distance (Å): interaction energy (eV)
2.97: -0.509
3.17: -0.603
3.37: -0.625
3.57: -0.611
3.77: -0.579
4.07: -0.520
4.37: -0.461
4.87: -0.376
5.37: -0.309
6.37: -0.217
7.37: -0.160
9.37: -0.099

c1ccccc1 (benzene) and NN (hydrazine), C···N:

3.18: -0.075
3.38: -0.147
3.58: -0.164
3.78: -0.155
3.98: -0.136
4.28: -0.106
4.58: -0.080
5.08: -0.050
5.58: -0.032
6.58: -0.015
7.58: -0.008
9.58: -0.003